Calculated proton affinities (gas phase, 298.15 K, machine-learned potential, ±2 kJ/mol)

C=CC(CCl)SC=CC=O:

ion formed: atom, proton affinity (kJ/mol)
C=CC(CCl)SC=CC=[OH+]: O, 883
C=CC(CCl)[SH+]C=CC=O: S, 799

COC(=O)CC(C)C1NCCCN1:

COC(=O)CC(C)C1NCCC[NH2+]1: N, 997

O=C(Nc1ccccn1)Nc1cnnn1CSc1cncnc1:

O=C(Nc1ccccn1)Nc1c[nH+]nn1CSc1cncnc1: N, 965
O=C(Nc1cccc[nH+]1)Nc1cnnn1CSc1cncnc1: N, 945
O=C(Nc1ccccn1)Nc1cnnn1CSc1cnc[nH+]c1: N, 943
O=C(Nc1ccccn1)Nc1cn[nH+]n1CSc1cncnc1: N, 925
O=C(Nc1ccccn1)Nc1cnnn1C[SH+]c1cncnc1: S, 812

Fc1ncsn1:

Fc1nsc[nH+]1: N, 818
Fc1ncs[nH+]1: N, 800

CSc1ccc(C(N)=O)s1:

CSc1ccc(C(N)=[OH+])s1: O, 904
C[SH+]c1ccc(C(N)=O)s1: S, 822

CSCNS(=O)(=O)c1cccc(C(C)(C)C)c1:

C[SH+]CNS(=O)(=O)c1cccc(C(C)(C)C)c1: S, 842
CSCNS(=O)(=[OH+])c1cccc(C(C)(C)C)c1: O, 835

COc1sc(CNN)nc1N:

COc1sc(CNN)[nH+]c1N: N, 966
COc1sc(CN[NH3+])nc1N: N, 943
COc1sc(C[NH2+]N)nc1N: N, 935
COc1sc(CNN)nc1[NH3+]: N, 915

CCOc1ccc(OCC2(Br)CCC(NC(C)=O)CN2)cc1:

CCOc1ccc(OCC2(Br)CCC(NC(C)=[OH+])CN2)cc1: O, 924
CC[OH+]c1ccc(OCC2(Br)CCC(NC(C)=O)CN2)cc1: O, 806

CC(C)(C)C(O)C(=O)CCc1ccccc1:

CC(C)(C)C(O)C(=[OH+])CCc1ccccc1: O, 877

O=C(O)Cc1cc(-c2ccccc2)n[nH]1:

O=C(O)Cc1cc(-c2ccccc2)[nH+][nH]1: N, 947
OC(=[OH+])Cc1cc(-c2ccccc2)n[nH]1: O, 805

C#CC(C)CN:

C#CC(C)C[NH3+]: N, 921